# Calculated reaction energies (gas phase, 298.15 K, ±0.5 kcal/mol)

| reaction | heat of reaction (kcal/mol) | Gibbs energy of reaction (kcal/mol) |
| --- | --- | --- |
| C[N+]([O-])=CO + chlorine, ClCl = [O-][N+](=CO)CCl + hydrogen chloride, Cl | -24.2 | -23.9 |
| CN(C)CCCl + water, O = CN(C)CCO + hydrogen chloride, Cl | 3.6 | 4.7 |
| COCN=CCF + hydrogen, [H][H] = COCNCCF | -25.5 | -16.2 |